**Conformers, computed (isolated molecules, atoms numbered as in the SMILES, hydrogens last, from a machine-learned potential, ±0.4 kJ/mol)**

**OC[C@@H]1CCC[C@H](c2ccccc2)O1**

conformer	shape	energy above the lowest (kJ/mol)
1	H15-O1-C2-C3 -48°; O1-C2-C3-C4 180°; C6-C7-C8-C9 88°; C2 on C3 equatorial; C8 on C7 equatorial; hydrogen bond O1-H···O14 2.26 Å	0.00
2	H15-O1-C2-C3 54°; O1-C2-C3-C4 62°; C6-C7-C8-C9 97°; C2 on C3 equatorial; C8 on C7 equatorial	3.31
3	H15-O1-C2-C3 53°; O1-C2-C3-C4 62°; C6-C7-C8-C9 -179°; C2 on C3 equatorial; C8 on C7 equatorial	7.44
4	H15-O1-C2-C3 76°; O1-C2-C3-C4 -64°; C6-C7-C8-C9 93°; C2 on C3 equatorial; C8 on C7 equatorial	11.95
5	H15-O1-C2-C3 -164°; O1-C2-C3-C4 -165°; C6-C7-C8-C9 90°; C2 on C3 equatorial; C8 on C7 equatorial	15.72

**S[C@@H]1CCC[C@@H](Cc2ccccc2)O1**

conformer	shape	energy above the lowest (kJ/mol)
1	H15-S1-C2-C3 -177°; C5-C6-C7-C8 -173°; C6-C7-C8-C9 95°; S1 on C2 axial; C7 on C6 equatorial	0.00
2	H15-S1-C2-C3 39°; C5-C6-C7-C8 -64°; C6-C7-C8-C9 -73°; S1 on C2 axial; C7 on C6 equatorial	2.46
3	H15-S1-C2-C3 38°; C5-C6-C7-C8 54°; C6-C7-C8-C9 -103°; S1 on C2 axial; C7 on C6 equatorial	4.59
4	H15-S1-C2-C3 39°; C5-C6-C7-C8 -175°; C6-C7-C8-C9 79°; S1 on C2 axial; C7 on C6 equatorial	5.79

**S[C@@H]1CCC[C@@H](c2ccccc2)O1**

conformer	shape	energy above the lowest (kJ/mol)
1	H14-S1-C2-C3 -174°; C5-C6-C7-C8 84°; S1 on C2 axial; C7 on C6 equatorial	0.00
2	H14-S1-C2-C3 -171°; C5-C6-C7-C8 -174°; S1 on C2 axial; C7 on C6 equatorial	5.41
3	H14-S1-C2-C3 38°; C5-C6-C7-C8 0°; S1 on C2 axial; C7 on C6 equatorial	8.80
4	H14-S1-C2-C3 -174°; C5-C6-C7-C8 -76°	15.88
5	H14-S1-C2-C3 -174°; C5-C6-C7-C8 83°	23.37

**c1ccc([C@@H]2CCCCO2)cc1**

conformer	shape	energy above the lowest (kJ/mol)
1	C3-C4-C5-C6 87°; C4 on C5 equatorial	0.00
2	C3-C4-C5-C6 177°; C4 on C5 equatorial	5.55
3	C3-C4-C5-C6 100°	23.27
4	C3-C4-C5-C6 94°	24.19

**c1ccc(C[C@@H]2CCCCO2)cc1**

conformer	shape	energy above the lowest (kJ/mol)
1	C3-C4-C5-C6 102°; C4-C5-C6-C7 -66°; C5 on C6 equatorial	0.00
2	C3-C4-C5-C6 72°; C4-C5-C6-C7 53°; C5 on C6 equatorial	2.01
3	C3-C4-C5-C6 103°; C4-C5-C6-C7 -68°; C5 on C6 axial	10.72
4	C3-C4-C5-C6 91°; C4-C5-C6-C7 -171°; C5 on C6 axial	14.35
5	C3-C4-C5-C6 102°; C4-C5-C6-C7 -62°	24.60

**Br[C@@H]1C[C@@H](Cc2ccccc2)CO1**

conformer	shape	energy above the lowest (kJ/mol)
1	C3-C4-C5-C6 -62°; C4-C5-C6-C7 -74°	0.00
2	C3-C4-C5-C6 179°; C4-C5-C6-C7 71°	0.21
3	C3-C4-C5-C6 -177°; C4-C5-C6-C7 75°	0.52
4	C3-C4-C5-C6 55°; C4-C5-C6-C7 92°	3.31
5	C3-C4-C5-C6 56°; C4-C5-C6-C7 -88°	3.36